Calculated addition of methanol to the carbonyl group with CO by substituent (gas phase, 298.15 K, machine-learned potential, ±2 kJ/mol)

substituent: molecule | product | reaction enthalpy (kJ/mol)
cyano: N#CCC(=O)CCO | COC(O)(CC#N)CCO | -52.6
nitro: O=C(CCO)C[N+](=O)[O-] | COC(O)(CCO)C[N+](=O)[O-] | -50.7
chloro: O=C(CCl)CCO | COC(O)(CCl)CCO | -50.5
ethynyl: C#CCC(=O)CCO | C#CCC(O)(CCO)OC | -45.7
4-nitrophenyl: O=C(CCO)Cc1ccc([N+](=O)[O-])cc1 | COC(O)(CCO)Cc1ccc([N+](=O)[O-])cc1 | -44.7
4-(trifluoromethyl)phenyl: O=C(CCO)Cc1ccc(C(F)(F)F)cc1 | COC(O)(CCO)Cc1ccc(C(F)(F)F)cc1 | -42.7
4-cyanophenyl: N#Cc1ccc(CC(=O)CCO)cc1 | COC(O)(CCO)Cc1ccc(C#N)cc1 | -41.8
bromo: O=C(CBr)CCO | COC(O)(CBr)CCO | -41.5
vinyl: C=CCC(=O)CCO | C=CCC(O)(CCO)OC | -41.4
trifluoromethoxy: O=C(CCO)COC(F)(F)F | COC(O)(CCO)COC(F)(F)F | -41.3
4-chlorophenyl: O=C(CCO)Cc1ccc(Cl)cc1 | COC(O)(CCO)Cc1ccc(Cl)cc1 | -41.1
4-pyridyl: O=C(CCO)Cc1ccncc1 | COC(O)(CCO)Cc1ccncc1 | -40.7
carboxy: O=C(O)CC(=O)CCO | COC(O)(CCO)CC(=O)O | -39.6
mercapto: O=C(CS)CCO | COC(O)(CS)CCO | -39.4
fluoro: O=C(CF)CCO | COC(O)(CF)CCO | -38.2
acetamido: CC(=O)NCC(=O)CCO | COC(O)(CCO)CNC(C)=O | -37.8
4-methylphenyl: Cc1ccc(CC(=O)CCO)cc1 | COC(O)(CCO)Cc1ccc(C)cc1 | -37.6
phenyl: O=C(CCO)Cc1ccccc1 | COC(O)(CCO)Cc1ccccc1 | -37.4
2-thienyl: O=C(CCO)Cc1cccs1 | COC(O)(CCO)Cc1cccs1 | -37.2
acetoxy: CC(=O)OCC(=O)CCO | COC(O)(CCO)COC(C)=O | -36.9
phenoxy: O=C(CCO)COc1ccccc1 | COC(O)(CCO)COc1ccccc1 | -36.4
4-aminophenyl: Nc1ccc(CC(=O)CCO)cc1 | COC(O)(CCO)Cc1ccc(N)cc1 | -36.1
propynyl: CC#CCC(=O)CCO | CC#CCC(O)(CCO)OC | -34.0
methylthio: CSCC(=O)CCO | COC(O)(CCO)CSC | -33.8
hydroxymethyl: O=C(CCO)CCO | COC(O)(CCO)CCO | -33.8
methylsulfinyl: CS(=O)CC(=O)CCO | COC(O)(CCO)CS(C)=O | -33.0
2-furyl: O=C(CCO)Cc1ccco1 | COC(O)(CCO)Cc1ccco1 | -32.7
cyclopropyl: O=C(CCO)CC1CC1 | COC(O)(CCO)CC1CC1 | -32.7
dimethylphosphino: CP(C)CC(=O)CCO | COC(O)(CCO)CP(C)C | -32.6
propargyl: C#CCCC(=O)CCO | C#CCCC(O)(CCO)OC | -32.5
aminomethyl: NCCC(=O)CCO | COC(O)(CCN)CCO | -31.5
methoxymethyl: COCCC(=O)CCO | COCCC(O)(CCO)OC | -31.0
silyl: O=C(C[SiH3])CCO | COC(O)(C[SiH3])CCO | -30.2
cyclobutyl: O=C(CCO)CC1CCC1 | COC(O)(CCO)CC1CCC1 | -29.7
methyl: CCC(=O)CCO | CCC(O)(CCO)OC | -28.1
2-hydroxyethyl: O=C(CCO)CCCO | COC(O)(CCO)CCCO | -28.0
dihydroxyboryl: O=C(CCO)CB(O)O | COC(O)(CCO)CB(O)O | -27.9
cyanomethyl: N#CCCC(=O)CCO | COC(O)(CCO)CCC#N | -27.3
benzyl: O=C(CCO)CCc1ccccc1 | COC(O)(CCO)CCc1ccccc1 | -21.8
tert-butyl: CC(C)(C)CC(=O)CCO | COC(O)(CCO)CC(C)(C)C | -17.8